## Conformers (calculated, isolated molecules, atoms numbered as in the SMILES, hydrogens last, from a machine-learned potential, ±0.4 kJ/mol)

### C=CO[C@H](/C=C\F)C(N)=O

conformer	shape	relative energy (kJ/mol)
1	C1-C2-O3-C4 0°; C2-O3-C4-C5 -80°; O3-C4-C5-C6 123°; O3-C4-C8-N9 -4°; C4-C8-N9-H17 -180°	0.00
2	C1-C2-O3-C4 -6°; C2-O3-C4-C5 -165°; O3-C4-C5-C6 126°; O3-C4-C8-N9 31°; C4-C8-N9-H17 -174°	1.54
3	C1-C2-O3-C4 169°; C2-O3-C4-C5 -73°; O3-C4-C5-C6 106°; O3-C4-C8-N9 -10°; C4-C8-N9-H17 5°	4.40
4	C1-C2-O3-C4 3°; C2-O3-C4-C5 -78°; O3-C4-C5-C6 -9°; O3-C4-C8-N9 8°; C4-C8-N9-H17 180°	6.85
5	C1-C2-O3-C4 -165°; C2-O3-C4-C5 -162°; O3-C4-C5-C6 125°; O3-C4-C8-N9 21°; C4-C8-N9-H17 -12°	8.14

### C=CO[C@H](/C=C/F)[C@H]1CO1

conformer	shape	relative energy (kJ/mol)
1	C1-C2-O3-C4 -177°; C2-O3-C4-C5 -169°; O3-C4-C5-C6 -2°; O3-C4-C8-C9 -154°	0.00
2	C1-C2-O3-C4 -1°; C2-O3-C4-C5 -80°; O3-C4-C5-C6 127°; O3-C4-C8-C9 -151°	0.26
3	C1-C2-O3-C4 -1°; C2-O3-C4-C5 -157°; O3-C4-C5-C6 134°; O3-C4-C8-C9 118°	2.31
4	C1-C2-O3-C4 171°; C2-O3-C4-C5 56°; O3-C4-C5-C6 -118°; O3-C4-C8-C9 -11°	3.98
5	C1-C2-O3-C4 7°; C2-O3-C4-C5 -81°; O3-C4-C5-C6 -10°; O3-C4-C8-C9 -21°	4.80

### C=CO[C@H](/C=C/F)CC(=O)O

conformer	shape	relative energy (kJ/mol)
1	C1-C2-O3-C4 1°; C2-O3-C4-C5 -160°; O3-C4-C5-C6 131°; O3-C4-C8-C9 -165°; C4-C8-C9-O10 24°	0.00
2	C1-C2-O3-C4 7°; C2-O3-C4-C5 -82°; O3-C4-C5-C6 -6°; O3-C4-C8-C9 -171°; C4-C8-C9-O10 7°	1.23
3	C1-C2-O3-C4 9°; C2-O3-C4-C5 -83°; O3-C4-C5-C6 -6°; O3-C4-C8-C9 -69°; C4-C8-C9-O10 -30°	1.68
4	C1-C2-O3-C4 166°; C2-O3-C4-C5 -75°; O3-C4-C5-C6 120°; O3-C4-C8-C9 -67°; C4-C8-C9-O10 -36°	3.70
5	C1-C2-O3-C4 1°; C2-O3-C4-C5 -157°; O3-C4-C5-C6 -124°; O3-C4-C8-C9 -163°; C4-C8-C9-O10 48°	5.49

### C=CO[C@H](/C=C\F)CCl

conformer	shape	relative energy (kJ/mol)
1	C1-C2-O3-C4 0°; C2-O3-C4-C5 -78°; O3-C4-C5-C6 126°; O3-C4-C8-Cl9 -175°	0.00
2	C1-C2-O3-C4 1°; C2-O3-C4-C5 -79°; O3-C4-C5-C6 130°; O3-C4-C8-Cl9 -66°	0.74
3	C1-C2-O3-C4 -1°; C2-O3-C4-C5 -158°; O3-C4-C5-C6 128°; O3-C4-C8-Cl9 -171°	3.61
4	C1-C2-O3-C4 172°; C2-O3-C4-C5 -69°; O3-C4-C5-C6 115°; O3-C4-C8-Cl9 66°	7.30
5	C1-C2-O3-C4 -159°; C2-O3-C4-C5 -160°; O3-C4-C5-C6 129°; O3-C4-C8-Cl9 -174°	8.64

### C=CO[C@H](/C=C\F)Oc1ccccc1

conformer	shape	relative energy (kJ/mol)
1	C1-C2-O3-C4 5°; C2-O3-C4-C5 -87°; O3-C4-C5-C6 121°; O3-C4-O8-C9 -75°; C4-O8-C9-C10 -173°	0.00
2	C1-C2-O3-C4 -5°; C2-O3-C4-C5 -167°; O3-C4-C5-C6 122°; O3-C4-O8-C9 -148°; C4-O8-C9-C10 161°	1.94
3	C1-C2-O3-C4 -163°; C2-O3-C4-C5 64°; O3-C4-C5-C6 111°; O3-C4-O8-C9 -75°; C4-O8-C9-C10 -165°	3.85
4	C1-C2-O3-C4 -178°; C2-O3-C4-C5 -173°; O3-C4-C5-C6 120°; O3-C4-O8-C9 -158°; C4-O8-C9-C10 -9°	6.03

### C=CO[C@H](/C=C\F)[N+](=O)[O-]

conformer	shape	relative energy (kJ/mol)
1	C1-C2-O3-C4 -3°; C2-O3-C4-C5 -172°; O3-C4-C5-C6 131°; O3-C4-N8-O9 -147°	0.00
2	C1-C2-O3-C4 -171°; C2-O3-C4-C5 -171°; O3-C4-C5-C6 135°; O3-C4-N8-O9 -155°	7.69
3	C1-C2-O3-C4 -162°; C2-O3-C4-C5 -170°; O3-C4-C5-C6 132°; O3-C4-N8-O9 26°	7.74
4	C1-C2-O3-C4 2°; C2-O3-C4-C5 -84°; O3-C4-C5-C6 127°; O3-C4-N8-O9 -122°	11.65
5	C1-C2-O3-C4 -152°; C2-O3-C4-C5 45°; O3-C4-C5-C6 121°; O3-C4-N8-O9 -163°	14.76